Bond lengths and angles (calculated, gas phase, atoms numbered as in the SMILES, hydrogens last):

**CN[C@@H]1NCC[C@@H]2CN(CN)C[C@H]21**

bond: length (Å)
C1-N2: 1.458
N2-C3: 1.446
C3-N4: 1.462
N4-C5: 1.461
C5-C6: 1.535
C6-C7: 1.514
C7-C8: 1.524
C8-N9: 1.481
N9-C10: 1.454
C10-N11: 1.444
N9-C12: 1.467
C12-C13: 1.518
C13-C3: 1.516
C13-C7: 1.524
C1-H14: 1.088
C1-H15: 1.086
C1-H16: 1.097
N2-H17: 1.011
C3-H18: 1.105
N4-H19: 1.015
C5-H20: 1.089
C5-H21: 1.094
C6-H22: 1.094
C6-H23: 1.092
C7-H24: 1.098
C8-H25: 1.094
C8-H26: 1.093
C10-H27: 1.101
C10-H28: 1.089
N11-H29: 1.011
N11-H30: 1.012
C12-H31: 1.105
C12-H32: 1.091
C13-H33: 1.096

angle: value (degrees)
C1-N2-C3: 113.3
N2-C3-N4: 107.9
N2-C3-C13: 111.4
N4-C3-C13: 110.6
C3-N4-C5: 113.6
N4-C5-C6: 114.7
C5-C6-C7: 107.8
C6-C7-C8: 120.1
C6-C7-C13: 110.8
C8-C7-C13: 102.4
C7-C8-N9: 105.1
C8-N9-C10: 113.5
C8-N9-C12: 108.4
C10-N9-C12: 113.8

**CN[C@@H]1NCC[C@H]2CN(CN)C[C@H]21**

bond: length (Å)
C1-N2: 1.458
N2-C3: 1.450
C3-N4: 1.456
N4-C5: 1.456
C5-C6: 1.525
C6-C7: 1.524
C7-C8: 1.540
C8-N9: 1.468
N9-C10: 1.451
C10-N11: 1.444
N9-C12: 1.460
C12-C13: 1.523
C13-C3: 1.531
C13-C7: 1.540
C1-H14: 1.097
C1-H15: 1.086
C1-H16: 1.088
N2-H17: 1.011
C3-H18: 1.101
N4-H19: 1.015
C5-H20: 1.093
C5-H21: 1.090
C6-H22: 1.093
C6-H23: 1.093
C7-H24: 1.092
C8-H25: 1.099
C8-H26: 1.092
C10-H27: 1.090
C10-H28: 1.101
N11-H29: 1.012
N11-H30: 1.011
C12-H31: 1.102
C12-H32: 1.092
C13-H33: 1.093

angle: value (degrees)
C1-N2-C3: 113.2
N2-C3-N4: 107.5
N2-C3-C13: 109.4
N4-C3-C13: 113.8
C3-N4-C5: 111.5
N4-C5-C6: 112.7
C5-C6-C7: 111.6
C6-C7-C8: 114.7
C6-C7-C13: 114.5
C8-C7-C13: 103.8
C7-C8-N9: 106.0
C8-N9-C10: 114.1
C8-N9-C12: 107.2
C10-N9-C12: 113.3

**C[Si](C)(C)c1cc(O[C@@H]2C[C@@H](C(F)(F)F)[C@@H](Cl)CCO2)nnn1**

bond: length (Å)
C1-Si2: 1.866
Si2-C3: 1.860
Si2-C4: 1.860
Si2-C5: 1.892
C5:C6: 1.376
C6:C7: 1.392
C7-O8: 1.343
O8-C9: 1.422
C9-C10: 1.517
C10-C11: 1.530
C11-C12: 1.516
C12-F13: 1.339
C12-F14: 1.341
C12-F15: 1.335
C11-C16: 1.537
C16-Cl17: 1.798
C16-C18: 1.525
C18-C19: 1.518
C19-O20: 1.423
C7:N21: 1.322
N21:N22: 1.336
N22:N23: 1.304
N23:C5: 1.364
O20-C9: 1.397
C1-H24: 1.091
C1-H25: 1.091
C1-H26: 1.091
C3-H27: 1.090
C3-H28: 1.091
C3-H29: 1.090
C4-H30: 1.090
C4-H31: 1.091
C4-H32: 1.090
C6-H33: 1.080
C9-H34: 1.089
C10-H35: 1.090
C10-H36: 1.088
C11-H37: 1.092
C16-H38: 1.087
C18-H39: 1.093
C18-H40: 1.091
C19-H41: 1.092
C19-H42: 1.088

angle: value (degrees)
C1-Si2-C3: 111.6
C1-Si2-C4: 111.4
C1-Si2-C5: 107.7
C3-Si2-C4: 111.3
C3-Si2-C5: 107.3
C4-Si2-C5: 107.4
Si2-C5-C6: 125.8
Si2-C5-N23: 114.0
C6-C5-N23: 120.1
C5-C6-C7: 115.8
C6-C7-O8: 118.0
C6-C7-N21: 122.4
O8-C7-N21: 119.6
C7-O8-C9: 116.3

**C[Si](C)(C)c1cc(O[C@@H]2C[C@@H](C(F)(F)F)[C@H](Cl)CCO2)nnn1**

bond: length (Å)
C1-Si2: 1.860
Si2-C3: 1.860
Si2-C4: 1.866
Si2-C5: 1.892
C5:C6: 1.375
C6:C7: 1.395
C7-O8: 1.334
O8-C9: 1.456
C9-C10: 1.523
C10-C11: 1.530
C11-C12: 1.518
C12-F13: 1.336
C12-F14: 1.342
C12-F15: 1.336
C11-C16: 1.535
C16-Cl17: 1.803
C16-C18: 1.520
C18-C19: 1.517
C19-O20: 1.424
C7:N21: 1.324
N21:N22: 1.337
N22:N23: 1.303
N23:C5: 1.367
O20-C9: 1.374
C1-H24: 1.090
C1-H25: 1.090
C1-H26: 1.091
C3-H27: 1.090
C3-H28: 1.090
C3-H29: 1.091
C4-H30: 1.091
C4-H31: 1.091
C4-H32: 1.091
C6-H33: 1.081
C9-H34: 1.087
C10-H35: 1.090
C10-H36: 1.088
C11-H37: 1.092
C16-H38: 1.087
C18-H39: 1.090
C18-H40: 1.091
C19-H41: 1.087
C19-H42: 1.091

angle: value (degrees)
C1-Si2-C3: 111.3
C1-Si2-C4: 111.4
C1-Si2-C5: 107.3
C3-Si2-C4: 111.5
C3-Si2-C5: 107.3
C4-Si2-C5: 107.9
Si2-C5-C6: 125.8
Si2-C5-N23: 113.9
C6-C5-N23: 120.2
C5-C6-C7: 115.9
C6-C7-O8: 118.3
C6-C7-N21: 122.1
O8-C7-N21: 119.6
C7-O8-C9: 118.2

**C[Si](C)(C)c1cc(O[C@@H]2C[C@H](C(F)(F)F)[C@@H](Cl)CCO2)nnn1**

bond: length (Å)
C1-Si2: 1.866
Si2-C3: 1.860
Si2-C4: 1.860
Si2-C5: 1.892
C5:C6: 1.376
C6:C7: 1.392
C7-O8: 1.345
O8-C9: 1.439
C9-C10: 1.516
C10-C11: 1.539
C11-C12: 1.523
C12-F13: 1.340
C12-F14: 1.329
C12-F15: 1.343
C11-C16: 1.535
C16-Cl17: 1.794
C16-C18: 1.525
C18-C19: 1.517
C19-O20: 1.424
C7:N21: 1.321
N21:N22: 1.336
N22:N23: 1.305
N23:C5: 1.364
O20-C9: 1.383
C1-H24: 1.091
C1-H25: 1.091
C1-H26: 1.091
C3-H27: 1.090
C3-H28: 1.090
C3-H29: 1.091
C4-H30: 1.090
C4-H31: 1.091
C4-H32: 1.090
C6-H33: 1.081
C9-H34: 1.086
C10-H35: 1.090
C10-H36: 1.087
C11-H37: 1.092
C16-H38: 1.089
C18-H39: 1.091
C18-H40: 1.091
C19-H41: 1.092
C19-H42: 1.088

angle: value (degrees)
C1-Si2-C3: 111.4
C1-Si2-C4: 111.4
C1-Si2-C5: 107.7
C3-Si2-C4: 111.3
C3-Si2-C5: 107.4
C4-Si2-C5: 107.4
Si2-C5-C6: 125.8
Si2-C5-N23: 114.1
C6-C5-N23: 120.1
C5-C6-C7: 115.8
C6-C7-O8: 117.8
C6-C7-N21: 122.4
O8-C7-N21: 119.7
C7-O8-C9: 117.4

**O=C[C@@H](/C=C/C(F)(F)F)c1cccs1**

bond: length (Å)
O1=C2: 1.204
C2-C3: 1.522
C3-C4: 1.502
C4=C5: 1.327
C5-C6: 1.490
C6-F7: 1.334
C6-F8: 1.342
C6-F9: 1.340
C3-C10: 1.501
C10:C11: 1.370
C11:C12: 1.421
C12:C13: 1.366
C13:S14: 1.710
S14:C10: 1.717
C2-H15: 1.103
C3-H16: 1.098
C4-H17: 1.082
C5-H18: 1.082
C11-H19: 1.081
C12-H20: 1.079
C13-H21: 1.076

angle: value (degrees)
O1-C2-C3: 124.2
C2-C3-C4: 111.3
C2-C3-C10: 108.3
C4-C3-C10: 115.1
C3-C4-C5: 124.4
C4-C5-C6: 122.5
C5-C6-F7: 113.2
C5-C6-F8: 111.0
C5-C6-F9: 111.1
F7-C6-F8: 107.3
F7-C6-F9: 107.3
F8-C6-F9: 106.6
C3-C10-C11: 127.3
C3-C10-S14: 121.7